Effects of one substituent, computed (gas phase, 298.15 K, from a machine-learned potential, ±0.02 eV)

**Bond dissociation enthalpy**

{"substituent": "acetamido", "molecule": "CC(=O)NCC(C)C(C)=O", "product": "CC(=O)N[CH]C(C)C(C)=O + [H]", "bond_dissociation_enthalpy_ev": 4.045}
{"substituent": "tert-butyl", "molecule": "CC(=O)C(C)CC(C)(C)C", "product": "CC(=O)C(C)[CH]C(C)(C)C + [H]", "bond_dissociation_enthalpy_ev": 4.305}
{"substituent": "dimethylamino", "molecule": "CC(=O)C(C)CN(C)C", "product": "CC(=O)C(C)[CH]N(C)C + [H]", "bond_dissociation_enthalpy_ev": 3.961}
{"substituent": "cyclopropyl", "molecule": "CC(=O)C(C)CC1CC1", "product": "CC(=O)C(C)[CH]C1CC1 + [H]", "bond_dissociation_enthalpy_ev": 4.208}
{"substituent": "carboxy", "molecule": "CC(=O)C(C)CC(=O)O", "product": "CC(=O)C(C)[CH]C(=O)O + [H]", "bond_dissociation_enthalpy_ev": 4.130}
{"substituent": "bromo", "molecule": "CC(=O)C(C)CBr", "product": "CC(=O)C(C)[CH]Br + [H]", "bond_dissociation_enthalpy_ev": 4.301}
{"substituent": "isopropyl", "molecule": "CC(=O)C(C)CC(C)C", "product": "CC(=O)C(C)[CH]C(C)C + [H]", "bond_dissociation_enthalpy_ev": 4.293}
{"substituent": "H", "molecule": "CC(=O)C(C)C", "product": "[CH2]C(C)C(C)=O + [H]", "bond_dissociation_enthalpy_ev": 4.430}
{"substituent": "acetoxy", "molecule": "CC(=O)OCC(C)C(C)=O", "product": "CC(=O)O[CH]C(C)C(C)=O + [H]", "bond_dissociation_enthalpy_ev": 4.268}
{"substituent": "hydroxy", "molecule": "CC(=O)C(C)CO", "product": "CC(=O)C(C)[CH]O + [H]", "bond_dissociation_enthalpy_ev": 4.097}
{"substituent": "methylsulfonyl", "molecule": "CC(=O)C(C)CS(C)(=O)=O", "product": "CC(=O)C(C)[CH]S(C)(=O)=O + [H]", "bond_dissociation_enthalpy_ev": 4.365}
{"substituent": "ethyl", "molecule": "CCCC(C)C(C)=O", "product": "CC[CH]C(C)C(C)=O + [H]", "bond_dissociation_enthalpy_ev": 4.279}
{"substituent": "methylthio", "molecule": "CSCC(C)C(C)=O", "product": "CS[CH]C(C)C(C)=O + [H]", "bond_dissociation_enthalpy_ev": 4.040}
{"substituent": "chloro", "molecule": "CC(=O)C(C)CCl", "product": "CC(=O)C(C)[CH]Cl + [H]", "bond_dissociation_enthalpy_ev": 4.247}
{"substituent": "trifluoromethyl", "molecule": "CC(=O)C(C)CC(F)(F)F", "product": "CC(=O)C(C)[CH]C(F)(F)F + [H]", "bond_dissociation_enthalpy_ev": 4.430}
{"substituent": "methoxy", "molecule": "COCC(C)C(C)=O", "product": "CO[CH]C(C)C(C)=O + [H]", "bond_dissociation_enthalpy_ev": 4.110}
{"substituent": "ethynyl", "molecule": "C#CCC(C)C(C)=O", "product": "C#C[CH]C(C)C(C)=O + [H]", "bond_dissociation_enthalpy_ev": 3.846}
{"substituent": "methyl", "molecule": "CCC(C)C(C)=O", "product": "C[CH]C(C)C(C)=O + [H]", "bond_dissociation_enthalpy_ev": 4.267}
{"substituent": "amino", "molecule": "CC(=O)C(C)CN", "product": "CC(=O)C(C)[CH]N + [H]", "bond_dissociation_enthalpy_ev": 3.993}
{"substituent": "hydroxymethyl", "molecule": "CC(=O)C(C)CCO", "product": "CC(=O)C(C)[CH]CO + [H]", "bond_dissociation_enthalpy_ev": 4.322}

{"substituent": "tert-butyl", "molecule": "CC(C)(C)CC(C)(C)C(C)(C)C", "product": "CC(C)(C)[CH]C(C)(C)C(C)(C)C + [H]", "bond_dissociation_enthalpy_ev": 4.188}
{"substituent": "hydroxy", "molecule": "CC(C)(C)CC(C)(C)O", "product": "CC(C)(C)[CH]C(C)(C)O + [H]", "bond_dissociation_enthalpy_ev": 4.251}
{"substituent": "ethynyl", "molecule": "C#CC(C)(C)CC(C)(C)C", "product": "C#CC(C)(C)[CH]C(C)(C)C + [H]", "bond_dissociation_enthalpy_ev": 4.282}
{"substituent": "dimethylamino", "molecule": "CN(C)C(C)(C)CC(C)(C)C", "product": "CN(C)C(C)(C)[CH]C(C)(C)C + [H]", "bond_dissociation_enthalpy_ev": 4.209}
{"substituent": "benzyl", "molecule": "CC(C)(C)CC(C)(C)Cc1ccccc1", "product": "CC(C)(C)[CH]C(C)(C)Cc1ccccc1 + [H]", "bond_dissociation_enthalpy_ev": 4.208}
{"substituent": "methylthio", "molecule": "CSC(C)(C)CC(C)(C)C", "product": "CSC(C)(C)[CH]C(C)(C)C + [H]", "bond_dissociation_enthalpy_ev": 4.153}
{"substituent": "amino", "molecule": "CC(C)(C)CC(C)(C)N", "product": "CC(C)(C)[CH]C(C)(C)N + [H]", "bond_dissociation_enthalpy_ev": 4.241}
{"substituent": "methyl", "molecule": "CC(C)(C)CC(C)(C)C", "product": "CC(C)(C)[CH]C(C)(C)C + [H]", "bond_dissociation_enthalpy_ev": 4.242}
{"substituent": "ethyl", "molecule": "CCC(C)(C)CC(C)(C)C", "product": "CCC(C)(C)[CH]C(C)(C)C + [H]", "bond_dissociation_enthalpy_ev": 4.202}
{"substituent": "methylsulfonyl", "molecule": "CC(C)(C)CC(C)(C)S(C)(=O)=O", "product": "CC(C)(C)[CH]C(C)(C)S(C)(=O)=O + [H]", "bond_dissociation_enthalpy_ev": 4.198}
{"substituent": "acetamido", "molecule": "CC(=O)NC(C)(C)CC(C)(C)C", "product": "CC(=O)NC(C)(C)[CH]C(C)(C)C + [H]", "bond_dissociation_enthalpy_ev": 4.262}
{"substituent": "bromo", "molecule": "CC(C)(C)CC(C)(C)Br", "product": "CC(C)(C)[CH]C(C)(C)Br + [H]", "bond_dissociation_enthalpy_ev": 4.102}
{"substituent": "H", "molecule": "CC(C)CC(C)(C)C", "product": "CC(C)[CH]C(C)(C)C + [H]", "bond_dissociation_enthalpy_ev": 4.230}
{"substituent": "cyano", "molecule": "CC(C)(C)CC(C)(C)C#N", "product": "CC(C)(C)[CH]C(C)(C)C#N + [H]", "bond_dissociation_enthalpy_ev": 4.285}
{"substituent": "hydroxymethyl", "molecule": "CC(C)(C)CC(C)(C)CO", "product": "CC(C)(C)[CH]C(C)(C)CO + [H]", "bond_dissociation_enthalpy_ev": 4.210}
{"substituent": "acetyl", "molecule": "CC(=O)C(C)(C)CC(C)(C)C", "product": "CC(=O)C(C)(C)[CH]C(C)(C)C + [H]", "bond_dissociation_enthalpy_ev": 4.198}
{"substituent": "formyl", "molecule": "CC(C)(C)CC(C)(C)C=O", "product": "CC(C)(C)[CH]C(C)(C)C=O + [H]", "bond_dissociation_enthalpy_ev": 4.249}
{"substituent": "fluoro", "molecule": "CC(C)(C)CC(C)(C)F", "product": "CC(C)(C)[CH]C(C)(C)F + [H]", "bond_dissociation_enthalpy_ev": 4.289}
{"substituent": "acetoxy", "molecule": "CC(=O)OC(C)(C)CC(C)(C)C", "product": "CC(=O)OC(C)(C)[CH]C(C)(C)C + [H]", "bond_dissociation_enthalpy_ev": 4.230}
{"substituent": "aminomethyl", "molecule": "CC(C)(C)CC(C)(C)CN", "product": "CC(C)(C)[CH]C(C)(C)CN + [H]", "bond_dissociation_enthalpy_ev": 4.216}

**Proton affinity**

{"substituent": "H", "molecule": "CC1CCNCC1", "product": "CC1CC[NH2+]CC1", "proton_affinity_ev": 9.904}
{"substituent": "mercapto", "molecule": "CC1CCN(S)CC1", "product": "CC1CC[NH+](S)CC1", "proton_affinity_ev": 9.661}
{"substituent": "trifluoromethyl", "molecule": "CC1CCN(C(F)(F)F)CC1", "product": "CC1CC[NH+](C(F)(F)F)CC1", "proton_affinity_ev": 9.037}
{"substituent": "benzyl", "molecule": "CC1CCN(Cc2ccccc2)CC1", "product": "CC1CC[NH+](Cc2ccccc2)CC1", "proton_affinity_ev": 10.226}
{"substituent": "chloro", "molecule": "CC1CCN(Cl)CC1", "product": "CC1CC[NH+](Cl)CC1", "proton_affinity_ev": 9.381}
{"substituent": "methylthio", "molecule": "CSN1CCC(C)CC1", "product": "CS[NH+]1CCC(C)CC1", "proton_affinity_ev": 9.693}
{"substituent": "acetoxy", "molecule": "CC(=O)ON1CCC(C)CC1", "product": "CC(=O)O[NH+]1CCC(C)CC1", "proton_affinity_ev": 9.845}
{"substituent": "vinyl", "molecule": "C=CN1CCC(C)CC1", "product": "C=C[NH+]1CCC(C)CC1", "proton_affinity_ev": 9.761}
{"substituent": "cyclopropyl", "molecule": "CC1CCN(C2CC2)CC1", "product": "CC1CC[NH+](C2CC2)CC1", "proton_affinity_ev": 10.065}
{"substituent": "isopropyl", "molecule": "CC1CCN(C(C)C)CC1", "product": "CC1CC[NH+](C(C)C)CC1", "proton_affinity_ev": 10.268}
{"substituent": "fluoro", "molecule": "CC1CCN(F)CC1", "product": "CC1CC[NH+](F)CC1", "proton_affinity_ev": 9.185}
{"substituent": "hydroxymethyl", "molecule": "CC1CCN(CO)CC1", "product": "CC1CC[NH+](CO)CC1", "proton_affinity_ev": 9.934}
{"substituent": "phenyl", "molecule": "CC1CCN(c2ccccc2)CC1", "product": "CC1CC[NH+](c2ccccc2)CC1", "proton_affinity_ev": 10.018}
{"substituent": "tert-butyl", "molecule": "CC1CCN(C(C)(C)C)CC1", "product": "CC1CC[NH+](C(C)(C)C)CC1", "proton_affinity_ev": 10.344}
{"substituent": "methyl", "molecule": "CC1CCN(C)CC1", "product": "CC1CC[NH+](C)CC1", "proton_affinity_ev": 10.072}
{"substituent": "amino", "molecule": "CC1CCN(N)CC1", "product": "CC1CC[NH+](N)CC1", "proton_affinity_ev": 9.856}
{"substituent": "acetamido", "molecule": "CC(=O)NN1CCC(C)CC1", "product": "CC(=O)N[NH+]1CCC(C)CC1", "proton_affinity_ev": 9.847}
{"substituent": "aminomethyl", "molecule": "CC1CCN(CN)CC1", "product": "CC1CC[NH+](CN)CC1", "proton_affinity_ev": 10.225}
{"substituent": "methoxy", "molecule": "CON1CCC(C)CC1", "product": "CO[NH+]1CCC(C)CC1", "proton_affinity_ev": 9.658}
{"substituent": "ethyl", "molecule": "CCN1CCC(C)CC1", "product": "CC[NH+]1CCC(C)CC1", "proton_affinity_ev": 10.172}